Tautomers, computed (gas phase, 298.15 K, from a machine-learned potential, ±0.02 eV):

| tautomer A | tautomer B | ΔH (A to B) (eV) | ΔG (A to B) (eV) |
| --- | --- | --- | --- |
| C=C(O)Nc1cnc(N(C)C)nc1 | CC(=O)Nc1cnc(N(C)C)nc1 | -1.022 | -1.036 |
| CC(O)=Nc1cnc(N(C)C)nc1 | CC(=O)Nc1cnc(N(C)C)nc1 | -0.389 | -0.421 |
| CC(O)=Nc1cnc(=N)[nH]c1 | CC(=O)Nc1cnc(N)nc1 | -1.196 | -1.217 |
| C=C(O)Nc1cnc(N)nc1 | CC(=O)Nc1cnc(N)nc1 | -1.025 | -1.045 |
| C=C(O)Nc1cnc(=N)[nH]c1 | CC(=O)Nc1cnc(N)nc1 | -1.799 | -1.809 |